## Dissociation curves (calculated, isolated molecules, molecules kept rigid in the shapes that they have in contact, zero with the same shapes far apart, machine-learned potential, ±0.004 eV)

### C=C[C@@H]1C[C@@H]1F and dimethylamine (CNC), F···N

{"distance_angstrom": 2.70, "energy_ev": -0.095}
{"distance_angstrom": 2.90, "energy_ev": -0.169}
{"distance_angstrom": 3.10, "energy_ev": -0.186}
{"distance_angstrom": 3.30, "energy_ev": -0.176}
{"distance_angstrom": 3.50, "energy_ev": -0.156}
{"distance_angstrom": 3.80, "energy_ev": -0.122}
{"distance_angstrom": 4.10, "energy_ev": -0.092}
{"distance_angstrom": 4.60, "energy_ev": -0.055}
{"distance_angstrom": 5.10, "energy_ev": -0.033}
{"distance_angstrom": 6.10, "energy_ev": -0.014}
{"distance_angstrom": 7.10, "energy_ev": -0.006}
{"distance_angstrom": 9.10, "energy_ev": -0.002}

### dimethyl sulfide (CSC) and hydrazine (NN), S···H

{"distance_angstrom": 2.22, "energy_ev": -0.094}
{"distance_angstrom": 2.42, "energy_ev": -0.196}
{"distance_angstrom": 2.62, "energy_ev": -0.219}
{"distance_angstrom": 2.82, "energy_ev": -0.206}
{"distance_angstrom": 3.02, "energy_ev": -0.179}
{"distance_angstrom": 3.32, "energy_ev": -0.136}
{"distance_angstrom": 3.62, "energy_ev": -0.100}
{"distance_angstrom": 4.12, "energy_ev": -0.059}
{"distance_angstrom": 4.62, "energy_ev": -0.036}
{"distance_angstrom": 5.62, "energy_ev": -0.015}
{"distance_angstrom": 6.62, "energy_ev": -0.008}
{"distance_angstrom": 8.62, "energy_ev": -0.003}

### NCC(O)O and furan (c1ccoc1), H···C

{"distance_angstrom": 2.03, "energy_ev": -0.090}
{"distance_angstrom": 2.23, "energy_ev": -0.163}
{"distance_angstrom": 2.43, "energy_ev": -0.180}
{"distance_angstrom": 2.63, "energy_ev": -0.170}
{"distance_angstrom": 2.83, "energy_ev": -0.150}
{"distance_angstrom": 3.13, "energy_ev": -0.116}
{"distance_angstrom": 3.43, "energy_ev": -0.086}
{"distance_angstrom": 3.93, "energy_ev": -0.052}
{"distance_angstrom": 4.43, "energy_ev": -0.032}
{"distance_angstrom": 5.43, "energy_ev": -0.013}
{"distance_angstrom": 6.43, "energy_ev": -0.006}
{"distance_angstrom": 8.43, "energy_ev": -0.002}

### FC(F)[C@@H]1CO1 and benzene (c1ccccc1), C···C

{"distance_angstrom": 3.37, "energy_ev": -0.093}
{"distance_angstrom": 3.57, "energy_ev": -0.161}
{"distance_angstrom": 3.77, "energy_ev": -0.176}
{"distance_angstrom": 3.97, "energy_ev": -0.167}
{"distance_angstrom": 4.17, "energy_ev": -0.148}
{"distance_angstrom": 4.47, "energy_ev": -0.117}
{"distance_angstrom": 4.77, "energy_ev": -0.089}
{"distance_angstrom": 5.27, "energy_ev": -0.057}
{"distance_angstrom": 5.77, "energy_ev": -0.037}
{"distance_angstrom": 6.77, "energy_ev": -0.017}
{"distance_angstrom": 7.77, "energy_ev": -0.009}
{"distance_angstrom": 9.77, "energy_ev": -0.003}

### O=C(Cl)C1CC1 and methanethiol (CS), Cl···S

{"distance_angstrom": 3.48, "energy_ev": -0.114}
{"distance_angstrom": 3.68, "energy_ev": -0.158}
{"distance_angstrom": 3.88, "energy_ev": -0.169}
{"distance_angstrom": 4.08, "energy_ev": -0.162}
{"distance_angstrom": 4.28, "energy_ev": -0.148}
{"distance_angstrom": 4.58, "energy_ev": -0.122}
{"distance_angstrom": 4.88, "energy_ev": -0.098}
{"distance_angstrom": 5.38, "energy_ev": -0.066}
{"distance_angstrom": 5.88, "energy_ev": -0.045}
{"distance_angstrom": 6.88, "energy_ev": -0.022}
{"distance_angstrom": 7.88, "energy_ev": -0.012}
{"distance_angstrom": 9.88, "energy_ev": -0.005}

### acetate (CC(=O)[O-]) and ethane (CC), O···C

{"distance_angstrom": 2.95, "energy_ev": -0.142}
{"distance_angstrom": 3.15, "energy_ev": -0.227}
{"distance_angstrom": 3.35, "energy_ev": -0.247}
{"distance_angstrom": 3.55, "energy_ev": -0.235}
{"distance_angstrom": 3.75, "energy_ev": -0.211}
{"distance_angstrom": 4.05, "energy_ev": -0.170}
{"distance_angstrom": 4.35, "energy_ev": -0.133}
{"distance_angstrom": 4.85, "energy_ev": -0.088}
{"distance_angstrom": 5.35, "energy_ev": -0.059}
{"distance_angstrom": 6.35, "energy_ev": -0.029}
{"distance_angstrom": 7.35, "energy_ev": -0.016}
{"distance_angstrom": 9.35, "energy_ev": -0.007}